# Reaction thermochemistry (computed, isolated molecules, 298.15 K, machine-learned potential, ±0.03 eV)

{"reaction": "N#CC(CO)CCC(=O)O → CCC(C#N)CO + O=C=O", "type": "loss of carbon dioxide", "heat_of_reaction_ev": -0.211, "delta_g_ev": -0.724}
{"reaction": "N#CC(CO)CCC(=O)O → N#CC(C=O)CCC(=O)O + [H][H]", "type": "loss of hydrogen from the alcohol", "heat_of_reaction_ev": 0.974, "delta_g_ev": 0.555}
{"reaction": "CS(=O)(=O)CSCBr + OO → CS(=O)(=O)CS(=O)CBr + O", "type": "oxidation of the sulfur atom with hydrogen peroxide", "heat_of_reaction_ev": -2.070, "delta_g_ev": -1.997}
{"reaction": "CS(=O)(=O)CSCBr + ClCl → CS(=O)(=O)CSC(Cl)Br + Cl", "type": "chlorination of a saturated carbon", "heat_of_reaction_ev": -1.021, "delta_g_ev": -0.994}
{"reaction": "C#CC1CN(C(F)(F)F)CCO1 + ClCl → C#CC1OCCN(C(F)(F)F)C1Cl + Cl", "type": "chlorination of a saturated carbon", "heat_of_reaction_ev": -1.277, "delta_g_ev": -1.244}
{"reaction": "C#CC1CN(C(F)(F)F)CCO1 + ClCl → C#CC1CN(C(F)(F)F)C(Cl)CO1 + Cl", "type": "chlorination of a saturated carbon", "heat_of_reaction_ev": -1.289, "delta_g_ev": -1.260}
{"reaction": "CC(C)(C)CC(N)CC(F)(F)F + ClCl → CC(C)(C)C(Cl)C(N)CC(F)(F)F + Cl", "type": "chlorination of a saturated carbon", "heat_of_reaction_ev": -1.304, "delta_g_ev": -1.259}
{"reaction": "CC(C)(C)CC(N)CC(F)(F)F + C → CCC(N)CC(C)(C)C + FC(F)F", "type": "exchange of groups with methane", "heat_of_reaction_ev": 0.419, "delta_g_ev": 0.322}
{"reaction": "OB(O)C1CCC(C(F)(F)F)C1 + C → CC1CCC(B(O)O)C1 + FC(F)F", "type": "exchange of groups with methane", "heat_of_reaction_ev": 0.486, "delta_g_ev": 0.388}
{"reaction": "OB(O)C1CCC(C(F)(F)F)C1 + ClCl → OB(O)C1CC(Cl)C(C(F)(F)F)C1 + Cl", "type": "chlorination of a saturated carbon", "heat_of_reaction_ev": -1.272, "delta_g_ev": -1.242}
{"reaction": "O=Cc1cc(CO)on1 + NO → OCc1cc(C=NO)no1 + O", "type": "oxime formation", "heat_of_reaction_ev": -0.652, "delta_g_ev": -0.588}
{"reaction": "O=Cc1cc(CO)on1 + [H][H] → OCc1cc(CO)on1", "type": "hydrogenation of the C=O bond", "heat_of_reaction_ev": -0.757, "delta_g_ev": -0.405}
{"reaction": "NC(=O)C1C2C=CC=CC21 + Br → NC(=O)C1C2C=CC(Br)CC21", "type": "addition of hydrogen bromide to the C=C bond", "heat_of_reaction_ev": -0.452, "delta_g_ev": 0.025}
{"reaction": "NC(=O)C1C2C=CC=CC21 + [H][H] → NC(=O)C1CC=CC=CC1", "type": "opening of the three-membered ring with hydrogen", "heat_of_reaction_ev": -1.003, "delta_g_ev": -0.674}
{"reaction": "C=CCN1CC1C(=O)OC + O → C=CCN1CC1C(=O)O + CO", "type": "hydrolysis of the C(=O)-O bond", "heat_of_reaction_ev": 0.168, "delta_g_ev": 0.098}
{"reaction": "C=CCN1CC1C(=O)OC + Br → COC(=O)C1CN1CCCBr", "type": "addition of hydrogen bromide to the C=C bond", "heat_of_reaction_ev": -0.784, "delta_g_ev": -0.323}
{"reaction": "COCCCS + ClCl → COC(Cl)CCS + Cl", "type": "chlorination of a saturated carbon", "heat_of_reaction_ev": -1.509, "delta_g_ev": -1.481}
{"reaction": "COCCCS + ClCl → SCCCOCCl + Cl", "type": "chlorination of a saturated carbon", "heat_of_reaction_ev": -1.409, "delta_g_ev": -1.380}
{"reaction": "Nc1cc(C=O)n[nH]1 + C#N → N#CC(O)c1cc(N)[nH]n1", "type": "addition of hydrogen cyanide to the carbonyl group", "heat_of_reaction_ev": -0.440, "delta_g_ev": 0.028}
{"reaction": "Nc1cc(C=O)n[nH]1 + [H][H] → Nc1cc(CO)n[nH]1", "type": "hydrogenation of the C=O bond", "heat_of_reaction_ev": -0.641, "delta_g_ev": -0.286}